# Reaction energies (computed, gas phase, 298.15 K, ±0.6 kcal/mol)

{"reaction": "CSc1cc(SC)on1 + OO = CSc1cc(S(C)=O)on1 + O", "heat_of_reaction_kcal_per_mol": -46.3}
{"reaction": "CSc1cc(SC)on1 + OO = CSc1cc(S(C)=O)no1 + O", "heat_of_reaction_kcal_per_mol": -46.2}
{"reaction": "CSc1cc(SC)on1 + ClCl = CSc1cc(SCCl)on1 + Cl", "heat_of_reaction_kcal_per_mol": -25.7}
{"reaction": "CSc1cc(SC)on1 + ClCl = CSc1cc(SCCl)no1 + Cl", "heat_of_reaction_kcal_per_mol": -24.8}
{"reaction": "CSc1cc(SC)on1 + O[N+](=O)[O-] = CSc1noc(SC)c1[N+](=O)[O-] + O", "heat_of_reaction_kcal_per_mol": -27.2}
{"reaction": "CSc1cc(SC)on1 + ClCl = CSc1noc(SC)c1Cl + Cl", "heat_of_reaction_kcal_per_mol": -25.2}
{"reaction": "C#CC=CCC1CO1 + O = C#CCC(O)CC1CO1", "heat_of_reaction_kcal_per_mol": -10.4}
{"reaction": "C#CC=CCC1CO1 + C = C#CC + C=CCC1CO1", "heat_of_reaction_kcal_per_mol": 6.3}
{"reaction": "C#CC=CCC1CO1 + C=CC=C = C#CC1CC=CCC1CC1CO1", "heat_of_reaction_kcal_per_mol": -37.5}
{"reaction": "C#CC=CCC1CO1 + Br = C#CCC(Br)CC1CO1", "heat_of_reaction_kcal_per_mol": -15.0}
{"reaction": "C#CC=CCC1CO1 + [H][H] = C=CC=CCC1CO1", "heat_of_reaction_kcal_per_mol": -41.8}
{"reaction": "C#CC=CCC1CO1 + ClCl = C#CC=CCC1(Cl)CO1 + Cl", "heat_of_reaction_kcal_per_mol": -31.8}
{"reaction": "C#CC=CCC1CO1 + C = C#CC=C + CCC1CO1", "heat_of_reaction_kcal_per_mol": 5.6}
{"reaction": "C#CC=CCC1CO1 + BrBr = C#CC(Br)C(Br)CC1CO1", "heat_of_reaction_kcal_per_mol": -22.5}
{"reaction": "OCc1ccc(Cl)s1 + ClCl = OCc1cc(Cl)c(Cl)s1 + Cl", "heat_of_reaction_kcal_per_mol": -26.9}
{"reaction": "OCc1ccc(Cl)s1 + O[N+](=O)[O-] = O=[N+]([O-])c1cc(Cl)sc1CO + O", "heat_of_reaction_kcal_per_mol": -29.1}
{"reaction": "OCc1ccc(Cl)s1 + C = CO + Cc1ccc(Cl)s1", "heat_of_reaction_kcal_per_mol": 4.6}
{"reaction": "OCc1ccc(Cl)s1 + O[N+](=O)[O-] = O=[N+]([O-])c1cc(CO)sc1Cl + O", "heat_of_reaction_kcal_per_mol": -24.6}
{"reaction": "OCc1ccc(Cl)s1 + ClCl = OC(Cl)c1ccc(Cl)s1 + Cl", "heat_of_reaction_kcal_per_mol": -31.0}
{"reaction": "OCc1ccc(Cl)s1 + ClCl = OCc1sc(Cl)cc1Cl + Cl", "heat_of_reaction_kcal_per_mol": -27.5}
{"reaction": "OCc1ccc(Cl)s1 = O=Cc1ccc(Cl)s1 + [H][H]", "heat_of_reaction_kcal_per_mol": 13.5}
{"reaction": "CC(=O)NCC(=O)NCc1ccccc1 + O = CC(=O)NCC(=O)O + NCc1ccccc1", "heat_of_reaction_kcal_per_mol": 9.2}
{"reaction": "CC(=O)NCC(=O)NCc1ccccc1 + ClCl = CC(=O)NCC(=O)NC(Cl)c1ccccc1 + Cl", "heat_of_reaction_kcal_per_mol": -29.2}
{"reaction": "CC(=O)NCC(=O)NCc1ccccc1 + ClCl = CC(=O)NCC(=O)NCc1ccc(Cl)cc1 + Cl", "heat_of_reaction_kcal_per_mol": -29.6}
{"reaction": "CC(=O)NCC(=O)NCc1ccccc1 + ClCl = O=C(CCl)NCC(=O)NCc1ccccc1 + Cl", "heat_of_reaction_kcal_per_mol": -25.3}
{"reaction": "CC(=O)NCC(=O)NCc1ccccc1 + ClCl = CC(=O)NCC(=O)NCc1ccccc1Cl + Cl", "heat_of_reaction_kcal_per_mol": -29.4}
{"reaction": "CC(=O)NCC(=O)NCc1ccccc1 + C = CNC(=O)CNC(C)=O + Cc1ccccc1", "heat_of_reaction_kcal_per_mol": 4.9}
{"reaction": "CC(=O)NCC(=O)NCc1ccccc1 + O[N+](=O)[O-] = CC(=O)NCC(=O)NCc1ccccc1[N+](=O)[O-] + O", "heat_of_reaction_kcal_per_mol": -29.1}
{"reaction": "CC(=O)NCC(=O)NCc1ccccc1 + O[N+](=O)[O-] = CC(=O)NCC(=O)NCc1cccc([N+](=O)[O-])c1 + O", "heat_of_reaction_kcal_per_mol": -31.8}